One bond to hydrogen stretched or pressed: calculated positions (Å) and forces (meV/Å, ±9); atoms in the order of the SMILES, hydrogens last

molecule	bond	relaxed length (Å)	length (Å)	force on H, away from its neighbour (meV/Å)	energy above the relaxed shape (meV)
CS(=O)(=O)[C@@H](Cl)CCCF	C8–H18	1.091	1.199	-2631	159
C/N=C(\C)O	C4–H9	1.085	0.998	3805	151
FC(F)(F)COCOCC1CCC1	C5–H14	1.091	0.960	6313	362
COC[C@H]1C=C[C@H](N)C=C1	N8–H21	1.013	1.215	-4674	584
OCCCC=C=Cc1ccc(Cl)cc1	C2–H17	1.095	0.963	6181	355
C#C/C=C/[C@@H]1C[C@H]1N	N8–H16	1.011	1.314	-5268	1103
C=C/C=C(\C(=O)CN)c1ccc([N+](=O)[O-])cc1	C1–H19	1.082	0.952	6652	380

## CS(=O)(=O)[C@@H](Cl)CCCF

20
positions, forces
C -2.299 1.468 -1.620 5 40 35
S -1.958 0.389 -0.267 1 50 2
O -2.547 0.934 0.918 4 -13 -15
O -2.264 -0.952 -0.674 2 -24 2
C -0.164 0.434 -0.101 -9 1 -13
Cl 0.386 2.108 0.116 -17 11 -1
C 0.227 -0.447 1.075 71 114 20
C 1.732 -0.616 1.252 1048 2060 187
C 2.401 -1.429 0.173 61 126 -13
F 2.380 -0.742 -1.041 -3 -24 -1
H -1.758 1.122 -2.496 8 -10 -10
H -3.371 1.386 -1.780 -7 -3 -6
H -2.025 2.484 -1.352 -11 -32 -7
H 0.245 0.076 -1.042 4 -2 -6
H -0.238 -1.423 0.918 4 -29 -6
H -0.211 -0.016 1.974 3 0 1
H 1.905 -1.134 2.198 40 89 1
H 2.269 0.453 1.336 -1174 -2347 -183
H 3.446 -1.619 0.413 -6 0 6
H 1.890 -2.379 0.011 -23 -6 9

## C/N=C(\C)O

12
positions, forces
C -0.583 -0.814 1.312 5 7 22
N -0.866 0.429 0.616 12 37 -53
C -0.158 0.704 -0.397 -56 -101 138
C 0.960 -0.097 -0.985 -1441 -1683 2818
O -0.393 1.852 -1.075 5 15 -17
H 0.439 -0.842 1.698 -7 -3 -6
H -1.262 -0.907 2.154 5 -2 -5
H -0.724 -1.684 0.667 2 -7 -7
H 1.350 0.375 -1.773 1494 1801 -3000
H 0.594 -1.074 -1.297 -24 -23 59
H 1.735 -0.260 -0.240 -11 -34 58
H -1.126 2.277 -0.612 16 -9 -7

## FC(F)(F)COCOCC1CCC1

26
positions, forces
F -1.681 -4.425 0.529 -21 -11 2
C -2.017 -3.171 0.233 102 -150 32
F -2.401 -2.577 1.363 -4 25 0
F -3.077 -3.215 -0.584 -26 25 -19
C -0.895 -2.423 -0.441 1800 -5610 1040
O 0.208 -2.429 0.424 153 -60 115
C 1.302 -1.723 -0.107 -3 -23 24
O 1.043 -0.370 -0.277 -29 16 -17
C 0.919 0.329 0.960 10 -3 0
C 0.542 1.758 0.680 14 23 -20
C 1.357 2.581 -0.345 -15 -29 4
C 0.034 3.251 -0.778 -17 9 15
C -0.722 2.056 -0.157 6 -19 -30
H -1.204 -1.533 -0.626 -1977 5873 -1206
H -0.669 -2.930 -1.384 7 -88 36
H 2.116 -1.893 0.600 -8 4 -9
H 1.557 -2.108 -1.097 4 -4 0
H 1.876 0.276 1.493 -12 2 -7
H 0.157 -0.152 1.579 2 -1 5
H 0.491 2.292 1.631 0 -1 14
H 1.742 1.931 -1.129 2 5 8
H 2.157 3.215 0.031 4 4 6
H -0.147 4.165 -0.214 1 3 -6
H -0.114 3.451 -1.836 7 -2 -4
H -0.882 1.272 -0.896 4 7 14
H -1.651 2.251 0.375 -5 3 4

## COC[C@H]1C=C[C@H](N)C=C1

23
positions, forces
C -0.799 -2.628 -2.665 -8 12 -1
O -1.136 -1.562 -1.808 -10 -2 -22
C -0.328 -1.553 -0.654 15 17 -5
C -0.704 -0.347 0.199 8 -11 -17
C -0.003 -0.419 1.520 7 -2 18
C 0.819 0.525 1.981 -1 17 -31
C 1.122 1.797 1.250 -315 -15 -77
N 0.817 2.927 2.141 -4147 105 838
C 0.410 1.869 -0.071 49 -31 15
C -0.420 0.930 -0.529 6 6 10
H -1.460 -2.577 -3.525 4 3 10
H -0.932 -3.592 -2.165 1 -7 0
H 0.239 -2.549 -3.002 1 -4 -3
H -0.477 -2.478 -0.084 -1 -14 14
H 0.733 -1.493 -0.931 2 -1 6
H -1.784 -0.424 0.365 -4 -4 6
H -0.184 -1.303 2.121 -5 5 -4
H 1.286 0.417 2.950 5 -1 20
H 2.202 1.845 1.074 33 58 36
H 1.117 3.796 1.717 -242 88 -76
H -0.388 3.004 2.280 4615 -233 -734
H 0.580 2.766 -0.657 2 8 -3
H -0.913 1.060 -1.484 -13 5 -3

## OCCCC=C=Cc1ccc(Cl)cc1

27
positions, forces
O 1.204 1.744 -1.190 140 61 91
C 0.087 1.832 -2.059 2524 5221 421
C -0.923 2.880 -1.622 80 141 7
C -1.429 2.668 -0.194 -16 12 -21
C -2.029 1.302 0.011 22 -20 8
C -1.528 0.405 0.821 -16 28 -32
C -0.985 -0.467 1.640 10 -17 35
C 0.051 -1.440 1.263 20 -6 -25
C 0.666 -2.208 2.253 9 -20 -23
C 1.660 -3.127 1.936 -19 37 1
C 2.042 -3.278 0.612 17 -19 5
Cl 3.280 -4.416 0.204 -11 7 3
C 1.444 -2.528 -0.395 -3 0 -6
C 0.452 -1.619 -0.065 -4 -1 27
H 0.933 1.277 -0.396 4 -18 -11
H 0.487 2.089 -3.038 45 108 -14
H -0.345 0.975 -2.137 -2744 -5520 -460
H -0.465 3.868 -1.686 -31 12 0
H -1.761 2.862 -2.323 -22 -1 -4
H -0.610 2.809 0.511 8 3 5
H -2.181 3.426 0.035 7 -7 -1
H -2.914 1.049 -0.565 -16 2 -6
H -1.307 -0.475 2.676 4 -4 -14
H 0.368 -2.085 3.285 -11 6 18
H 2.134 -3.717 2.706 4 -11 1
H 1.752 -2.663 -1.421 6 2 -4
H -0.024 -1.044 -0.849 -7 5 1

## C#C/C=C/[C@@H]1C[C@H]1N

17
positions, forces
C -0.120 -0.959 -4.151 -14 10 78
C -0.309 -0.782 -2.971 10 -11 -53
C -0.567 -0.563 -1.587 28 -6 21
C 0.352 -0.766 -0.631 -6 30 -15
C 0.154 -0.512 0.808 12 -72 82
C -1.033 0.246 1.335 68 19 -21
C 0.319 0.889 1.353 -120 396 61
N 0.958 1.018 2.633 -1999 3342 2508
H 0.054 -1.119 -5.185 7 -3 -26
H -1.561 -0.223 -1.327 -15 8 6
H 1.329 -1.127 -0.927 26 -10 -9
H 0.549 -1.269 1.471 -17 -26 5
H -1.423 -0.074 2.288 15 6 20
H -1.761 0.623 0.635 -7 3 -11
H 0.488 1.653 0.600 -9 -19 -8
H 0.507 2.076 3.269 1969 -4070 -2719
H 1.957 1.130 2.529 53 404 83

## C=C/C=C(\C(=O)CN)c1ccc([N+](=O)[O-])cc1

29
positions, forces
C -1.030 -4.458 0.125 -919 676 6300
C -0.915 -3.261 0.717 -36 -18 190
C -0.561 -2.081 -0.048 4 -67 -23
C -0.432 -0.812 0.399 -7 22 1
C -0.648 -0.462 1.839 -28 -6 56
O -1.502 -0.997 2.516 24 21 -31
C 0.306 0.560 2.452 -5 -32 8
N 0.159 0.765 3.875 25 14 -36
C -0.011 0.258 -0.532 -7 29 -3
C -0.711 1.469 -0.579 26 -21 4
C -0.353 2.468 -1.471 -7 -4 2
C 0.724 2.244 -2.315 14 -34 5
N 1.115 3.294 -3.262 8 19 -18
O 2.088 3.083 -3.972 -10 -3 5
O 0.443 4.314 -3.284 -3 4 8
C 1.445 1.061 -2.296 -8 3 -12
C 1.069 0.071 -1.399 16 3 -13
H -1.287 -5.342 0.689 -14 39 100
H -0.893 -4.558 -0.812 962 -708 -6544
H -1.097 -3.154 1.776 7 32 -22
H -0.365 -2.254 -1.102 -1 11 -14
H 0.184 1.511 1.931 4 8 -1
H 1.325 0.234 2.226 -4 5 1
H 0.245 -0.122 4.354 5 -19 14
H -0.779 1.083 4.075 -27 9 3
H -1.558 1.622 0.077 -14 7 8
H -0.891 3.401 -1.527 -4 8 0
H 2.280 0.934 -2.966 0 -2 6
H 1.629 -0.853 -1.358 -1 1 4